Bond lengths and angles, calculated (isolated molecules, atoms numbered as in the SMILES, hydrogens last):

CC(C)(COC(F)(F)F)[C@@H]1CCO[C@@H]1/C=N/O:

bond: length (Å)
C1-C2: 1.531
C2-C3: 1.531
C2-C4: 1.523
C4-O5: 1.442
O5-C6: 1.335
C6-F7: 1.337
C6-F8: 1.340
C6-F9: 1.322
C2-C10: 1.539
C10-C11: 1.527
C11-C12: 1.519
C12-O13: 1.432
O13-C14: 1.429
C14-C15: 1.496
C15=N16: 1.272
N16-O17: 1.402
C14-C10: 1.540

angle: value (degrees)
C1-C2-C3: 108.2
C1-C2-C4: 109.2
C1-C2-C10: 108.3
C3-C2-C4: 106.6
C3-C2-C10: 114.7
C4-C2-C10: 109.7
C2-C4-O5: 108.2
C4-O5-C6: 115.2
O5-C6-F7: 112.7
O5-C6-F8: 112.6
O5-C6-F9: 108.4
F7-C6-F8: 106.5
F7-C6-F9: 108.3
F8-C6-F9: 108.1

CC(C)(COC(F)(F)F)[C@@H]1CCO[C@@H]1/C=N\O:

bond: length (Å)
C1-C2: 1.530
C2-C3: 1.531
C2-C4: 1.523
C4-O5: 1.444
O5-C6: 1.334
C6-F7: 1.338
C6-F8: 1.340
C6-F9: 1.322
C2-C10: 1.539
C10-C11: 1.528
C11-C12: 1.521
C12-O13: 1.434
O13-C14: 1.430
C14-C15: 1.504
C15=N16: 1.276
N16-O17: 1.407
C14-C10: 1.540

angle: value (degrees)
C1-C2-C3: 108.4
C1-C2-C4: 106.6
C1-C2-C10: 114.6
C3-C2-C4: 109.2
C3-C2-C10: 108.3
C4-C2-C10: 109.6
C2-C4-O5: 108.3
C4-O5-C6: 115.0
O5-C6-F7: 112.7
O5-C6-F8: 112.6
O5-C6-F9: 108.5
F7-C6-F8: 106.5
F7-C6-F9: 108.1
F8-C6-F9: 108.2